**Conformers (computed, isolated molecules, atoms numbered as in the SMILES, hydrogens last, machine-learned potential, ±0.4 kJ/mol)**

CC(=O)c1nc(C(C)C)cs1:

conformer: shape | ΔE (kJ/mol)
- 1: C1-C2-C4-N5 0°; N5-C6-C7-C8 -62° | 0.0
- 2: C1-C2-C4-N5 0°; N5-C6-C7-C8 -117° | 5.4
- 3: C1-C2-C4-N5 -180°; N5-C6-C7-C8 -62° | 20.4
- 4: C1-C2-C4-N5 -179°; N5-C6-C7-C8 -118° | 26.5

COC(=O)COC(=N)Cc1ccc(N)cc1:

- 1: C1-O2-C3-O4 0°; O2-C3-C5-O6 171°; C3-C5-O6-C7 -73°; C5-O6-C7-N8 -5°; O6-C7-C9-C10 176° | 0.0
- 2: C1-O2-C3-O4 -3°; O2-C3-C5-O6 -17°; C3-C5-O6-C7 -70°; C5-O6-C7-N8 -1°; O6-C7-C9-C10 180° | 3.0
- 3: C1-O2-C3-O4 0°; O2-C3-C5-O6 -180°; C3-C5-O6-C7 179°; C5-O6-C7-N8 0°; O6-C7-C9-C10 178° | 7.7

C=C[C@H]1CCC[C@@H](O)C1:

- 1: C1-C2-C3-C4 119°; C6-C7-O8-H21 179°; C2 on C3 equatorial; O8 on C7 equatorial | 0.0
- 2: C1-C2-C3-C4 117°; C6-C7-O8-H21 -57°; C2 on C3 equatorial; O8 on C7 equatorial | 0.4
- 3: C1-C2-C3-C4 -119°; C6-C7-O8-H21 180°; C2 on C3 equatorial; O8 on C7 equatorial | 1.4
- 4: C1-C2-C3-C4 -2°; C6-C7-O8-H21 -56°; C2 on C3 equatorial; O8 on C7 equatorial | 1.9
- 5: C1-C2-C3-C4 -5°; C6-C7-O8-H21 178°; C2 on C3 equatorial; O8 on C7 equatorial | 1.9

COC(=O)N1C[C@H]([N+](=O)[O-])CC1=O:

- 1: C1-O2-C3-O4 1°; O2-C3-N5-C6 178°; C6-C7-N8-O9 -82° | 0.0
- 2: C1-O2-C3-O4 1°; O2-C3-N5-C6 -179°; C6-C7-N8-O9 -62° | 1.8
- 3: C1-O2-C3-O4 0°; O2-C3-N5-C6 -179°; C6-C7-N8-O9 37° | 4.0
- 4: C1-O2-C3-O4 -1°; O2-C3-N5-C6 0°; C6-C7-N8-O9 -87° | 7.7
- 5: C1-O2-C3-O4 0°; O2-C3-N5-C6 1°; C6-C7-N8-O9 119° | 8.8

OCCc1onnc1CCc1nc(SCCl)co1:

- 1: H19-O1-C2-C3 84°; O1-C2-C3-C4 -70°; C2-C3-C4-O5 -98°; N7-C8-C9-C10 39°; C8-C9-C10-C11 59°; hydrogen bond O1-H···N12 1.91 Å | 0.0
- 2: H19-O1-C2-C3 62°; O1-C2-C3-C4 -67°; C2-C3-C4-O5 161°; N7-C8-C9-C10 -44°; C8-C9-C10-C11 -65°; hydrogen bond O1-H···N12 1.89 Å | 2.8
- 3: H19-O1-C2-C3 -76°; O1-C2-C3-C4 54°; C2-C3-C4-O5 36°; N7-C8-C9-C10 -74°; C8-C9-C10-C11 -66° | 13.1
- 4: H19-O1-C2-C3 -58°; O1-C2-C3-C4 72°; C2-C3-C4-O5 -56°; N7-C8-C9-C10 -70°; C8-C9-C10-C11 -66° | 16.3
- 5: H19-O1-C2-C3 -65°; O1-C2-C3-C4 177°; C2-C3-C4-O5 64°; N7-C8-C9-C10 -82°; C8-C9-C10-C11 -71° | 23.9

C=CO[C@H](/C=C/C(=O)O)CC:

- 1: C1-C2-O3-C4 171°; C2-O3-C4-C5 -77°; O3-C4-C5-C6 -6°; C5-C6-C7-O8 -1°; C6-C7-O9-H18 180° | 0.0
- 2: C1-C2-O3-C4 0°; C2-O3-C4-C5 -75°; O3-C4-C5-C6 140°; C5-C6-C7-O8 179°; C6-C7-O9-H18 179° | 0.6
- 3: C1-C2-O3-C4 171°; C2-O3-C4-C5 -78°; O3-C4-C5-C6 -6°; C5-C6-C7-O8 179°; C6-C7-O9-H18 -180° | 2.0
- 4: C1-C2-O3-C4 0°; C2-O3-C4-C5 -158°; O3-C4-C5-C6 -1°; C5-C6-C7-O8 179°; C6-C7-O9-H18 -180° | 2.9